Dissociation curves (calculated, isolated molecules, molecules kept rigid in the shapes that they have in contact, zero with the same shapes far apart, machine-learned potential, ±0.1 kcal/mol):

CCN=C=S and c1cnc[nH]1, S···H

distance (Å)	energy (kcal/mol)
2.30	-4.8
2.50	-7.7
2.70	-8.4
2.90	-8.0
3.10	-7.1
3.40	-5.7
3.70	-4.5
4.20	-2.9
4.70	-1.9
5.70	-0.9
6.70	-0.5
8.70	-0.2

N=C=NCCCl and ClC(Cl)Cl, Cl···Cl

distance (Å)	energy (kcal/mol)
3.69	-3.2
3.89	-5.3
4.09	-5.8
4.29	-5.5
4.49	-4.9
4.79	-3.8
5.09	-2.9
5.59	-1.8
6.09	-1.1
7.09	-0.5
8.09	-0.3
10.09	-0.1

CBr and CSSC, Br···H

distance (Å)	energy (kcal/mol)
2.66	-2.1
2.86	-3.3
3.06	-3.5
3.26	-3.4
3.46	-3.0
3.76	-2.4
4.06	-1.8
4.56	-1.1
5.06	-0.7
6.06	-0.3
7.06	-0.2
9.06	-0.1

C[O-] and CBr, O···H

distance (Å)	energy (kcal/mol)
1.34	-9.0
1.54	-15.4
1.74	-16.9
1.94	-16.1
2.14	-14.5
2.44	-11.8
2.74	-9.4
3.24	-6.6
3.74	-4.7
4.74	-2.8
5.74	-1.8
7.74	-0.9